Reaction energies, calculated (isolated molecules, 298.15 K, ±3 kJ/mol)

| reaction | reaction enthalpy (kJ/mol) | ΔG (kJ/mol) |
| --- | --- | --- |
| COc1c[nH]nn1 + nitric acid (O[N+](=O)[O-]) ⇌ COc1nn[nH]c1[N+](=O)[O-] + water (O) | -98.0 | -92.2 |
| COc1c[nH]nn1 + chlorine (ClCl) ⇌ ClCOc1c[nH]nn1 + hydrogen chloride (Cl) | -123.2 | -121.0 |
| COc1c[nH]nn1 + chlorine (ClCl) ⇌ COc1nn[nH]c1Cl + hydrogen chloride (Cl) | -99.7 | -98.5 |
| COc1cc(F)c[nH]1 + chlorine (ClCl) ⇌ COc1cc(F)c(Cl)[nH]1 + hydrogen chloride (Cl) | -104.8 | -104.2 |
| COc1cc(F)c[nH]1 + chlorine (ClCl) ⇌ Fc1c[nH]c(OCCl)c1 + hydrogen chloride (Cl) | -122.2 | -119.6 |
| COc1cc(F)c[nH]1 + chlorine (ClCl) ⇌ COc1[nH]cc(F)c1Cl + hydrogen chloride (Cl) | -94.2 | -93.1 |
| COc1cc(F)c[nH]1 + nitric acid (O[N+](=O)[O-]) ⇌ COc1[nH]cc(F)c1[N+](=O)[O-] + water (O) | -97.8 | -93.3 |
| COc1cc(F)c[nH]1 + nitric acid (O[N+](=O)[O-]) ⇌ COc1cc(F)c([N+](=O)[O-])[nH]1 + water (O) | -122.9 | -116.4 |
| COc1cc(O)ns1 + nitric acid (O[N+](=O)[O-]) ⇌ COc1snc(O)c1[N+](=O)[O-] + water (O) | -108.7 | -101.3 |
| COc1cc(O)ns1 + chlorine (ClCl) ⇌ COc1snc(O)c1Cl + hydrogen chloride (Cl) | -102.6 | -101.7 |
| COc1cc(O)ns1 + chlorine (ClCl) ⇌ Oc1cc(OCCl)sn1 + hydrogen chloride (Cl) | -119.2 | -116.6 |
| COc1cc[nH]c1 + nitric acid (O[N+](=O)[O-]) ⇌ COc1cc[nH]c1[N+](=O)[O-] + water (O) | -126.8 | -120.6 |
| COc1cc[nH]c1 + nitric acid (O[N+](=O)[O-]) ⇌ COc1c[nH]cc1[N+](=O)[O-] + water (O) | -117.3 | -111.4 |
| COc1cc[nH]c1 + chlorine (ClCl) ⇌ ClCOc1cc[nH]c1 + hydrogen chloride (Cl) | -129.6 | -127.3 |
| COc1cc[nH]c1 + chlorine (ClCl) ⇌ COc1cc[nH]c1Cl + hydrogen chloride (Cl) | -107.0 | -106.9 |
| COc1cc[nH]c1 + chlorine (ClCl) ⇌ COc1c[nH]c(Cl)c1 + hydrogen chloride (Cl) | -113.9 | -112.7 |